**Calculated effects of one substituent (gas phase, 298.15 K, ±2 kJ/mol)**

**Bond dissociation enthalpy**

{"substituent": "acetyl", "molecule": "C#CCCOCOCC(C)=O", "product": "C#CC[CH]OCOCC(C)=O + [H]", "bond_dissociation_enthalpy_kj_per_mol": 404}
{"substituent": "methylsulfonyl", "molecule": "C#CCCOCOCS(C)(=O)=O", "product": "C#CC[CH]OCOCS(C)(=O)=O + [H]", "bond_dissociation_enthalpy_kj_per_mol": 405}
{"substituent": "H", "molecule": "C#CCCOCOC", "product": "C#CC[CH]OCOC + [H]", "bond_dissociation_enthalpy_kj_per_mol": 406}
{"substituent": "dihydroxyboryl", "molecule": "C#CCCOCOCB(O)O", "product": "C#CC[CH]OCOCB(O)O + [H]", "bond_dissociation_enthalpy_kj_per_mol": 407}
{"substituent": "2-oxopropyl", "molecule": "C#CCCOCOCCC(C)=O", "product": "C#CC[CH]OCOCCC(C)=O + [H]", "bond_dissociation_enthalpy_kj_per_mol": 407}

{"substituent": "vinyl", "molecule": "C=CC(N)CCO", "product": "C=C[CH]CCO + [NH2]", "bond_dissociation_enthalpy_kj_per_mol": 314}
{"substituent": "cyano", "molecule": "N#CC(N)CCO", "product": "N#C[CH]CCO + [NH2]", "bond_dissociation_enthalpy_kj_per_mol": 332}
{"substituent": "hydroxymethyl", "molecule": "NC(CO)CCO", "product": "[NH2] + OC[CH]CCO", "bond_dissociation_enthalpy_kj_per_mol": 367}
{"substituent": "fluoromethyl", "molecule": "NC(CF)CCO", "product": "[NH2] + OCC[CH]CF", "bond_dissociation_enthalpy_kj_per_mol": 368}
{"substituent": "H", "molecule": "NCCCO", "product": "[NH2] + [CH2]CCO", "bond_dissociation_enthalpy_kj_per_mol": 370}

**Deprotonation enthalpy**

{"substituent": "carboxy", "molecule": "NC(=O)C1CC(=O)N(C(=O)O)C1", "product": "NC(=O)[C-]1CC(=O)N(C(=O)O)C1", "deprotonation_enthalpy_kj_per_mol": 1483}
{"substituent": "methylsulfonyl", "molecule": "CS(=O)(=O)N1CC(C(N)=O)CC1=O", "product": "CS(=O)(=O)N1C[C-](C(N)=O)CC1=O", "deprotonation_enthalpy_kj_per_mol": 1492}
{"substituent": "formyl", "molecule": "NC(=O)C1CC(=O)N(C=O)C1", "product": "NC(=O)[C-]1CC(=O)N(C=O)C1", "deprotonation_enthalpy_kj_per_mol": 1496}
{"substituent": "ethynyl", "molecule": "C#CN1CC(C(N)=O)CC1=O", "product": "C#CN1C[C-](C(N)=O)CC1=O", "deprotonation_enthalpy_kj_per_mol": 1500}
{"substituent": "acetyl", "molecule": "CC(=O)N1CC(C(N)=O)CC1=O", "product": "CC(=O)N1C[C-](C(N)=O)CC1=O", "deprotonation_enthalpy_kj_per_mol": 1506}